Calculated conformers (gas phase, atoms numbered as in the SMILES, hydrogens last, machine-learned potential, ±0.4 kJ/mol)

**CC[C@@H]1CCN(C(=O)OC)[C@@]23NCCC[C@H]2CC[C@@]13OC(F)(F)F**

{"conformer": "1", "shape": "C1-C2-C3-C4 -66°; C5-N6-C7-O8 175°; N6-C7-O9-C10 -177°; C18-C19-O20-C21 46°; C19-O20-C21-F22 42°; hydrogen bond N12-H···O20 2.23 Å", "energy_above_the_lowest_kj_per_mol": 0.00}
{"conformer": "2", "shape": "C1-C2-C3-C4 -68°; C5-N6-C7-O8 174°; N6-C7-O9-C10 -178°; C18-C19-O20-C21 46°; C19-O20-C21-F22 162°", "energy_above_the_lowest_kj_per_mol": 13.01}
{"conformer": "3", "shape": "C1-C2-C3-C4 -143°; C5-N6-C7-O8 1°; N6-C7-O9-C10 -179°; C18-C19-O20-C21 35°; C19-O20-C21-F22 47°; hydrogen bond N12-H···O20 2.20 Å", "energy_above_the_lowest_kj_per_mol": 19.05}
{"conformer": "4", "shape": "C1-C2-C3-C4 -76°; C5-N6-C7-O8 176°; N6-C7-O9-C10 -178°; C18-C19-O20-C21 -34°; C19-O20-C21-F22 -94°; N6 on C11 axial; C19 on C11 equatorial; C17 on C16 equatorial", "energy_above_the_lowest_kj_per_mol": 25.71}
{"conformer": "5", "shape": "C1-C2-C3-C4 -172°; C5-N6-C7-O8 170°; N6-C7-O9-C10 178°; C18-C19-O20-C21 -168°; C19-O20-C21-F22 -27°", "energy_above_the_lowest_kj_per_mol": 25.87}

**CC[C@@H]1CCN(C(=O)OC)[C@@]23NCCC[C@H]2CC[C@]13OC(F)(F)F**

{"conformer": "1", "shape": "C1-C2-C3-C4 -82°; C5-N6-C7-O8 166°; N6-C7-O9-C10 -179°; C18-C19-O20-C21 -52°; C19-O20-C21-F22 -154°; N6 on C11 axial; C19 on C11 equatorial; C17 on C16 equatorial", "energy_above_the_lowest_kj_per_mol": 0.00}
{"conformer": "2", "shape": "C1-C2-C3-C4 -62°; C5-N6-C7-O8 157°; N6-C7-O9-C10 -180°; C18-C19-O20-C21 -86°; C19-O20-C21-F22 -85°; N6 on C11 axial; C19 on C11 equatorial; C17 on C16 equatorial", "energy_above_the_lowest_kj_per_mol": 1.69}
{"conformer": "3", "shape": "C1-C2-C3-C4 -61°; C5-N6-C7-O8 157°; N6-C7-O9-C10 180°; C18-C19-O20-C21 -84°; C19-O20-C21-F22 157°", "energy_above_the_lowest_kj_per_mol": 3.26}
{"conformer": "4", "shape": "C1-C2-C3-C4 -153°; C5-N6-C7-O8 156°; N6-C7-O9-C10 179°; C18-C19-O20-C21 -86°; C19-O20-C21-F22 36°; N6 on C11 axial; C19 on C11 equatorial; C17 on C16 equatorial", "energy_above_the_lowest_kj_per_mol": 4.13}
{"conformer": "5", "shape": "C1-C2-C3-C4 -61°; C5-N6-C7-O8 -23°; N6-C7-O9-C10 178°; C18-C19-O20-C21 -50°; C19-O20-C21-F22 -35°", "energy_above_the_lowest_kj_per_mol": 8.68}

**CC[C@@H]1CCN(CO)[C@]2(S(=O)(=O)c3cccnn3)O[C@@H]12**

{"conformer": "1", "shape": "C1-C2-C3-C4 176°; C5-N6-C7-O8 50°; N6-C7-O8-H33 65°; N6-C9-S10-O11 137°; C9-S10-C13-C14 -125°; hydrogen bond O8-H···O12 1.95 Å", "energy_above_the_lowest_kj_per_mol": 0.00}
{"conformer": "2", "shape": "C1-C2-C3-C4 -69°; C5-N6-C7-O8 -69°; N6-C7-O8-H33 -71°; N6-C9-S10-O11 66°; C9-S10-C13-C14 106°", "energy_above_the_lowest_kj_per_mol": 25.50}
{"conformer": "3", "shape": "C1-C2-C3-C4 178°; C5-N6-C7-O8 -77°; N6-C7-O8-H33 78°; N6-C9-S10-O11 65°; C9-S10-C13-C14 104°", "energy_above_the_lowest_kj_per_mol": 27.60}
{"conformer": "4", "shape": "C1-C2-C3-C4 177°; C5-N6-C7-O8 -66°; N6-C7-O8-H33 -76°; N6-C9-S10-O11 174°; C9-S10-C13-C14 163°", "energy_above_the_lowest_kj_per_mol": 29.40}
{"conformer": "5", "shape": "C1-C2-C3-C4 -69°; C5-N6-C7-O8 -76°; N6-C7-O8-H33 78°; N6-C9-S10-O11 66°; C9-S10-C13-C14 104°", "energy_above_the_lowest_kj_per_mol": 32.50}

**CC[C@@H]1CCN[C@@]2(SC)CCCO[C@@H]12**

{"conformer": "1", "shape": "C1-C2-C3-C4 179°; N6-C7-S8-C9 61°; C2 on C3 axial; S8 on C7 axial; C10 on C7 equatorial; O13 on C14 axial; N6 on C7 axial; S8 on C7 equatorial; C3 on C14 equatorial", "energy_above_the_lowest_kj_per_mol": 0.00}
{"conformer": "2", "shape": "C1-C2-C3-C4 -78°; N6-C7-S8-C9 61°; C2 on C3 axial; S8 on C7 axial; C10 on C7 equatorial; O13 on C14 axial; N6 on C7 axial; S8 on C7 equatorial; C3 on C14 equatorial", "energy_above_the_lowest_kj_per_mol": 0.56}
{"conformer": "3", "shape": "C1-C2-C3-C4 -63°; N6-C7-S8-C9 63°; C2 on C3 equatorial; S8 on C7 equatorial; C10 on C7 axial; O13 on C14 equatorial; N6 on C7 equatorial; S8 on C7 axial; C3 on C14 axial", "energy_above_the_lowest_kj_per_mol": 0.70}
{"conformer": "4", "shape": "C1-C2-C3-C4 -158°; N6-C7-S8-C9 62°; C2 on C3 equatorial; S8 on C7 equatorial; C10 on C7 axial; O13 on C14 equatorial; N6 on C7 equatorial; S8 on C7 axial; C3 on C14 axial", "energy_above_the_lowest_kj_per_mol": 5.18}
{"conformer": "5", "shape": "C1-C2-C3-C4 -70°; N6-C7-S8-C9 -172°; C2 on C3 axial; S8 on C7 axial; C10 on C7 equatorial; O13 on C14 axial; N6 on C7 axial; S8 on C7 equatorial; C3 on C14 equatorial", "energy_above_the_lowest_kj_per_mol": 9.97}

**CC[C@@H]1CCN[C@@]2(SC)CCCO[C@H]12**

{"conformer": "1", "shape": "C1-C2-C3-C4 -80°; N6-C7-S8-C9 61°; C2 on C3 axial; S8 on C7 axial; C10 on C7 equatorial; O13 on C14 equatorial; N6 on C7 equatorial; S8 on C7 axial; C3 on C14 equatorial", "energy_above_the_lowest_kj_per_mol": 0.00}
{"conformer": "2", "shape": "C1-C2-C3-C4 -62°; N6-C7-S8-C9 52°", "energy_above_the_lowest_kj_per_mol": 17.95}
{"conformer": "3", "shape": "C1-C2-C3-C4 -149°; N6-C7-S8-C9 51°", "energy_above_the_lowest_kj_per_mol": 22.27}
{"conformer": "4", "shape": "C1-C2-C3-C4 -158°; N6-C7-S8-C9 -159°; C2 on C3 axial; S8 on C7 axial; C10 on C7 equatorial; O13 on C14 equatorial; N6 on C7 equatorial; S8 on C7 axial; C3 on C14 equatorial", "energy_above_the_lowest_kj_per_mol": 22.49}

**CC[C@@H]1CCN[C@]2(SC)CCCO[C@@H]12**

{"conformer": "1", "shape": "C1-C2-C3-C4 -65°; N6-C7-S8-C9 -46°; C2 on C3 equatorial; S8 on C7 axial; C10 on C7 equatorial; O13 on C14 equatorial; N6 on C7 equatorial; S8 on C7 axial; C3 on C14 equatorial", "energy_above_the_lowest_kj_per_mol": 0.00}
{"conformer": "2", "shape": "C1-C2-C3-C4 69°; N6-C7-S8-C9 -46°; C2 on C3 equatorial; S8 on C7 axial; C10 on C7 equatorial; O13 on C14 equatorial; N6 on C7 equatorial; S8 on C7 axial; C3 on C14 equatorial", "energy_above_the_lowest_kj_per_mol": 2.35}
{"conformer": "3", "shape": "C1-C2-C3-C4 67°; N6-C7-S8-C9 -50°; C2 on C3 equatorial; S8 on C7 axial; C10 on C7 equatorial; O13 on C14 equatorial; N6 on C7 equatorial; S8 on C7 axial; C3 on C14 equatorial", "energy_above_the_lowest_kj_per_mol": 8.97}
{"conformer": "4", "shape": "C1-C2-C3-C4 -153°; N6-C7-S8-C9 -51°; C2 on C3 equatorial; S8 on C7 axial; C10 on C7 equatorial; O13 on C14 equatorial; N6 on C7 equatorial; S8 on C7 axial; C3 on C14 equatorial", "energy_above_the_lowest_kj_per_mol": 10.99}
{"conformer": "5", "shape": "C1-C2-C3-C4 67°; N6-C7-S8-C9 151°; C2 on C3 equatorial; S8 on C7 axial; C10 on C7 equatorial; O13 on C14 equatorial; N6 on C7 equatorial; S8 on C7 axial; C3 on C14 equatorial", "energy_above_the_lowest_kj_per_mol": 13.57}